Enthalpies of isomers of C16H20N6OS (calculated, gas phase, 298.15 K, machine-learned potential, ±0.3 kcal/mol):

isomer	enthalpy above the lowest of these (kcal/mol)
NC[C@H]1CN[C@@H](C(=O)Nc2cnnc(CSc3ccncc3)c2)C1	1.1
NC[C@H]1CN[C@H](C(=O)Nc2cnnc(CSc3ccncc3)c2)C1	0.0